Reaction thermochemistry, computed (gas phase, 298.15 K, from a machine-learned potential, ±3 kJ/mol)

| reaction | heat of reaction (kJ/mol) |
| --- | --- |
| hydrogen cyanide, C#N + CC1CCN(S)C1 ⇌ N#CC1CCN(S)C1 + methane, C | -35.3 |
| NC(=O)C1CCN(S)C1 ⇌ N#CC1CCN(S)C1 + water, O | 80.7 |
| N#CC1(Cl)CCN(S)C1 + hydrogen chloride, Cl ⇌ N#CC1CCN(S)C1 + chlorine, ClCl | 102.4 |
| N#CC1CCN(S)C1Cl + hydrogen chloride, Cl ⇌ N#CC1CCN(S)C1 + chlorine, ClCl | 138.0 |
| OC1CC=C(Br)CS1 + hydrogen chloride, Cl ⇌ OC1CC(Cl)C(Br)CS1 | -68.3 |
| OC1CC(O)C(Br)CS1 + hydrogen chloride, Cl ⇌ OC1CC(Cl)C(Br)CS1 + water, O | -6.3 |
| OC1CC(Cl)(Cl)C(Br)CS1 + hydrogen chloride, Cl ⇌ OC1CC(Cl)C(Br)CS1 + chlorine, ClCl | 98.8 |
| O=C1CC(Cl)C(Br)CS1 + hydrogen, [H][H] ⇌ OC1CC(Cl)C(Br)CS1 | -65.0 |
| CC(C)(C)CNCOCCl + hydrogen chloride, Cl ⇌ COCNCC(C)(C)C + chlorine, ClCl | 138.1 |
| ethane, CC + COCNCC(C)C ⇌ COCNCC(C)(C)C + methane, C | -21.6 |
| COCNCC(C)(C)CCl + hydrogen chloride, Cl ⇌ COCNCC(C)(C)C + chlorine, ClCl | 121.3 |
| CC(=O)Nc1ncc(C2CC2)c(Cl)n1 + hydrogen chloride, Cl ⇌ CC(=O)Nc1ncc(C2CC2)cn1 + chlorine, ClCl | 130.3 |
| ethane, CC + O=CNc1ncc(C2CC2)cn1 ⇌ CC(=O)Nc1ncc(C2CC2)cn1 + methane, C | -30.3 |
| CC(=O)Nc1ncc(C(C)C)cn1 ⇌ CC(=O)Nc1ncc(C2CC2)cn1 + hydrogen, [H][H] | 154.8 |
| acetic acid, CC(=O)O + Nc1ncc(C2CC2)cn1 ⇌ CC(=O)Nc1ncc(C2CC2)cn1 + water, O | 9.3 |
| NC(=O)Cc1ccccc1 + nitrogen, N#N ⇌ [N-]=[N+]=NC(=O)Cc1ccccc1 + hydrogen, [H][H] | 352.1 |
| O=C=NCc1ccccc1 + nitrogen, N#N ⇌ [N-]=[N+]=NC(=O)Cc1ccccc1 | 224.2 |
| [N-]=[N+]=NC(=O)Cc1cccc([N+](=O)[O-])c1 + water, O ⇌ [N-]=[N+]=NC(=O)Cc1ccccc1 + nitric acid, O[N+](=O)[O-] | 125.5 |
| CC(=O)N=[N+]=[N-] + toluene, Cc1ccccc1 ⇌ [N-]=[N+]=NC(=O)Cc1ccccc1 + methane, C | -6.3 |
| N#CCc1ccc(C(F)(F)Cl)o1 + hydrogen chloride, Cl ⇌ N#CCc1ccc(C(F)F)o1 + chlorine, ClCl | 115.0 |
| N#CCc1oc(C(F)F)cc1Cl + hydrogen chloride, Cl ⇌ N#CCc1ccc(C(F)F)o1 + chlorine, ClCl | 104.9 |
| N#CC(Cl)c1ccc(C(F)F)o1 + hydrogen chloride, Cl ⇌ N#CCc1ccc(C(F)F)o1 + chlorine, ClCl | 90.5 |
| NC(=O)Cc1ccc(C(F)F)o1 ⇌ N#CCc1ccc(C(F)F)o1 + water, O | 83.9 |